# Computed conformers (gas phase, atoms numbered as in the SMILES, hydrogens last, from a machine-learned potential, ±0.4 kJ/mol)

## C[S@](=O)C/C(=N/O)c1ccco1

| conformer | shape | relative energy (kJ/mol) |
| --- | --- | --- |
| 1 | C1-S2-C4-C5 -72°; S2-C4-C5-N6 105°; C5-N6-O7-H18 -178°; C4-C5-C8-C9 176° | 0.00 |
| 2 | C1-S2-C4-C5 -63°; S2-C4-C5-N6 -79°; C5-N6-O7-H18 179°; C4-C5-C8-C9 -173° | 2.82 |
| 3 | C1-S2-C4-C5 65°; S2-C4-C5-N6 -98°; C5-N6-O7-H18 177°; C4-C5-C8-C9 -169° | 3.50 |
| 4 | C1-S2-C4-C5 -179°; S2-C4-C5-N6 -105°; C5-N6-O7-H18 -179°; C4-C5-C8-C9 -173° | 6.23 |
| 5 | C1-S2-C4-C5 176°; S2-C4-C5-N6 90°; C5-N6-O7-H18 -179°; C4-C5-C8-C9 170° | 7.98 |

## C[S@](=O)C/C(CC#N)=N/O

| conformer | shape | relative energy (kJ/mol) |
| --- | --- | --- |
| 1 | C1-S2-C4-C5 69°; S2-C4-C5-C6 77°; C4-C5-C6-C7 55°; C5-N9-O10-H18 177° | 0.00 |
| 2 | C1-S2-C4-C5 169°; S2-C4-C5-C6 -80°; C4-C5-C6-C7 -60°; C5-N9-O10-H18 -179° | 3.28 |
| 3 | C1-S2-C4-C5 166°; S2-C4-C5-C6 -80°; C4-C5-C6-C7 -55°; C5-N9-O10-H18 -179° | 3.30 |
| 4 | C1-S2-C4-C5 53°; S2-C4-C5-C6 62°; C4-C5-C6-C7 -112°; C5-N9-O10-H18 -179° | 4.95 |

## C[S@](=O)C/C(CC#N)=N\O

| conformer | shape | relative energy (kJ/mol) |
| --- | --- | --- |
| 1 | C1-S2-C4-C5 61°; S2-C4-C5-C6 76°; C4-C5-C6-C7 61°; C5-N9-O10-H18 -176° | 0.00 |
| 2 | C1-S2-C4-C5 170°; S2-C4-C5-C6 -86°; C4-C5-C6-C7 -60°; C5-N9-O10-H18 179° | 4.44 |
| 3 | C1-S2-C4-C5 58°; S2-C4-C5-C6 76°; C4-C5-C6-C7 -177°; C5-N9-O10-H18 -177° | 5.56 |
| 4 | C1-S2-C4-C5 -76°; S2-C4-C5-C6 -75°; C4-C5-C6-C7 -61°; C5-N9-O10-H18 176° | 13.09 |